# Calculated geometry and vibrations (gas phase, Å, at the energy minimum)

## COC(=O)[C@@H]1C[C@H]1/C=C/c1cccs1, C11H12O2S

Harmonic vibrations (cm^-1): 25, 35, 61, 72, 95, 132, 154, 161, 209, 220, 284, 336, 346, 416, 437, 492, 520, 584, 645, 689, 707, 710, 756, 771, 813, 840, 858, 871, 895, 902, 914, 946, 979, 1003, 1062, 1071, 1085, 1097, 1100, 1117, 1148, 1186, 1209, 1225, 1232, 1243, 1249, 1310, 1333, 1366, 1395, 1440, 1476, 1479, 1496, 1502, 1509, 1564, 1700, 1782, 3066, 3137, 3149, 3155, 3160, 3160, 3180, 3209, 3210, 3227, 3253, 3255
Zero-point energy: 5.605 eV
Entropy at 298.15 K (vibrations below 60 cm^-1 counted as 60): 498.8 J/(mol K)
Rotational constants (GHz): 1.959, 0.201, 0.191

26
C11H12O2S
C -1.1333 -4.3913 2.6823
H 1.5999 -0.0831 -0.4152
H -0.1594 4.0752 -1.8134
C 1.9249 4.7015 -1.3970
O -1.0085 -3.0134 2.3141
C -0.3722 -0.9957 -0.6353
C -1.1840 -2.7730 1.0048
H -2.4849 -1.5131 -0.9648
C 0.5711 0.1412 -0.6810
C 0.2395 1.3925 -1.0237
C 3.0558 4.0980 -0.9288
H -0.4010 -4.9926 2.1506
C 0.8275 3.8033 -1.4697
H -2.2192 0.1998 -0.3676
C -1.8370 -0.8035 -0.4742
H -0.9545 -4.4236 3.7506
C -1.0375 -1.3373 0.6917
H 1.8775 5.7419 -1.6771
S 2.7935 2.4418 -0.5750
H -0.0810 -1.8764 -1.1935
H 4.0267 4.5351 -0.7695
C 1.1398 2.5312 -1.0587
H -2.1297 -4.7558 2.4477
H -0.7813 1.6117 -1.3164
H -0.8495 -0.6783 1.5243
O -1.4231 -3.6359 0.1947

## C=C[C@@H](S/C=C/C(N)=O)c1ccncc1, C11H12N2OS

Harmonic vibrations (cm^-1): 23, 28, 38, 49, 70, 79, 117, 123, 161, 216, 221, 239, 274, 322, 367, 382, 400, 475, 545, 550, 573, 619, 671, 678, 709, 752, 784, 828, 836, 869, 877, 883, 922, 946, 968, 969, 982, 1004, 1008, 1009, 1090, 1091, 1104, 1146, 1194, 1218, 1240, 1250, 1257, 1297, 1309, 1321, 1375, 1387, 1444, 1462, 1530, 1611, 1626, 1643, 1645, 1683, 1750, 3074, 3148, 3166, 3167, 3172, 3174, 3175, 3193, 3196, 3244, 3614, 3755
Zero-point energy: 5.723 eV
Entropy at 298.15 K (vibrations below 60 cm^-1 counted as 60): 534.7 J/(mol K)
Rotational constants (GHz): 1.439, 0.216, 0.202

27
C11H12N2OS
O -0.3256 4.4418 0.7034
H -1.7460 -0.5084 -1.4036
C -0.4698 3.9458 1.8071
H 2.8063 -4.3311 -1.4248
H 0.3594 1.4039 -2.5625
C -0.4968 -2.8701 -0.2677
N 0.9119 -4.7580 -0.7535
C -0.2471 -4.2339 -0.3452
C -0.7794 -0.0331 -1.5225
S -0.1014 -0.0589 1.1455
H 2.5386 -1.8707 -1.3470
H -0.8952 4.2875 3.8053
C 1.7210 -2.5151 -1.0541
N -0.7030 4.7024 2.9150
C 1.8705 -3.8965 -1.0978
H -0.5062 2.1153 3.0722
C 0.3008 -0.4875 -0.5939
H -1.0155 -4.9427 -0.0654
H -1.4567 -2.5143 0.0806
H 1.2371 0.0112 -0.8441
H -0.1033 2.1028 0.0340
C -0.3952 2.4868 2.0612
C -0.5984 0.9154 -2.4398
H -0.8166 5.6918 2.7969
C 0.5098 -1.9794 -0.6331
H -1.4028 1.2274 -3.0891
C -0.1962 1.6672 1.0230